## Calculated geometry (gas phase, Å, at the energy minimum)

17
C6H8FNO
F 0.7672 -2.7089 0.4375
N -0.3647 -0.0600 0.3616
H 0.3873 0.1424 0.9974
H -2.0994 -1.1320 0.0549
C -1.1176 -1.2857 0.5002
H 2.8588 2.3089 1.9390
C 0.3622 1.9659 -0.8041
C -0.5140 0.7187 -0.7307
H -0.3169 2.8184 -0.8184
C 1.3432 2.1185 0.2640
H -1.2381 -1.5037 1.5597
H 0.8561 1.9435 -1.7747
H -0.2471 -2.2213 -1.2304
C 2.1440 2.2117 1.1600
C -0.4482 -2.4499 -0.1857
H -1.0592 -3.3485 -0.1111
O -1.3138 0.4819 -1.6191

Structure: C#CCC(=O)NCCF

30
C8H19NO2
H 0.7311 1.8048 2.9979
H -0.0706 -1.7692 2.7392
H 0.3302 2.2827 1.3465
C 0.0517 1.6223 2.1635
C -0.1724 -0.7080 2.9712
C 1.5481 -0.1525 1.2698
H -1.1895 -0.5360 3.3274
H 0.3895 -2.1368 -3.7205
C 0.0878 -0.6460 -1.5853
H 1.7429 -0.9915 -3.5843
H -0.3442 1.8274 -1.8940
H 1.1298 -0.5042 -1.2973
O -2.1695 0.0260 -1.2652
H 2.2501 -0.0045 2.0920
C 0.6768 -1.0854 -3.8078
H 1.8399 0.5101 0.4564
H -2.0980 0.0281 -2.2255
H 1.6417 -1.1881 0.9366
C -0.8435 0.2369 -0.7640
H -1.9012 0.2005 1.0563
H -0.1916 -1.6948 -1.4406
H -1.0976 2.2208 -0.5017
N -0.4038 1.6054 -0.9075
H -0.9574 1.8766 2.4943
C 0.1292 0.1538 1.7424
O -0.0922 -0.2802 -2.9426
H -1.0757 -1.2846 0.6818
H 0.5155 -0.4700 3.7835
C -0.9479 -0.1990 0.6993
H 0.4907 -0.7444 -4.8218

Structure: COC[C@@](N)(O)CC(C)(C)C

36
C12H16N4O4
C -3.6753 1.1491 1.3799
N -0.7905 1.8452 1.0364
H -1.3728 -0.2147 -4.6361
H 4.3203 -0.9721 0.0639
H -2.4068 -1.4045 -3.8366
H -3.0554 0.2615 1.2378
C -1.9197 2.7220 1.2038
O 0.9035 0.0526 2.3176
H -1.5840 3.6072 1.7378
C 0.4671 -0.7718 -1.1641
C -0.6696 0.9724 -0.0258
C 0.4145 0.0329 -0.0649
C 2.2827 -1.2772 0.9455
H -1.1769 -1.9512 -5.0125
C -0.5113 -0.6021 -2.1631
N -1.4646 0.2881 -2.0966
H 3.1222 1.2137 1.6945
C 2.6303 -3.3452 1.2461
C 2.3977 1.2099 0.8827
H -0.3526 1.5247 1.8860
H 2.5968 -4.3920 1.4877
H -4.0571 1.4618 0.4062
O -0.4190 -1.4152 -3.2345
H 0.5670 -0.8304 2.5126
C -1.4123 -1.2270 -4.2402
C 1.4923 -0.0058 1.0166
O 3.7644 -2.8830 0.6855
H 2.9177 1.1850 -0.0741
N 1.7155 -2.4561 1.4262
H 1.2353 -1.5188 -1.3003
N -1.5491 1.0768 -1.0059
C 3.5279 -1.5476 0.5013
H -4.5018 0.9061 2.0417
O -2.9519 2.1943 2.0030
H -2.2889 2.9913 0.2153
H 1.8045 2.1200 0.9267

Structure: COCNc1nnc(OC)cc1[C@@](C)(O)c1cocn1

25
C9H7ClFN5O2
H -5.7610 3.0251 -0.7104
H 3.5353 -1.5646 -0.7699
C 1.7389 -0.9072 0.3264
N -0.4639 -0.6284 0.3380
H 2.7082 -0.3560 -3.4599
C 2.9712 -0.1337 0.8059
C 2.9381 -0.6862 -0.5782
Cl -3.0852 -1.8400 0.8933
C -5.2791 2.1067 -0.4236
C -4.0203 0.5412 0.0585
H 2.3132 1.0223 -1.3938
C -1.5646 0.1821 0.0759
F -1.3458 1.3955 -0.3935
C 4.5081 -1.2521 2.6394
H 1.5474 -1.8901 0.7345
N 2.8916 0.2343 -1.6686
N 0.6286 -0.0756 0.0590
C -2.8234 -0.2555 0.2982
N -4.0167 1.8554 -0.3661
H 5.1247 -1.7019 3.3771
N -5.2156 0.0347 0.2455
O 2.1155 -0.3944 -2.7060
C 3.8116 -0.7319 1.8046
H 2.8097 0.9326 0.8933
O -6.0662 1.0875 -0.0794

Structure: C#C[C@@H]1[C@@H](/N=N/C(F)=C(\Cl)c2ncon2)[C@H]1NO

25
C9H7ClFN5O2
N 3.1471 -0.2416 1.1986
C 1.9946 -0.3255 2.0323
H 0.8294 -1.8861 3.0459
C -0.5119 0.2088 -1.8112
F 0.4998 -0.2850 -2.4989
C -1.5528 0.7775 -2.4434
N -0.4662 0.1729 -0.4208
N -3.1609 2.6078 -1.9111
C -4.1874 2.6267 -1.1309
C 1.6554 -2.7329 1.2716
Cl -1.5623 0.9198 -4.1478
N 0.5530 -0.4071 0.0242
H 3.0137 -0.8581 0.4026
C 2.0129 -3.6713 0.6058
H 4.0255 1.3960 0.8299
O 3.1450 1.0771 0.6206
H -4.8531 3.4471 -0.9262
C 0.5973 -0.3932 1.4373
H -0.2277 0.0825 1.9504
O -4.4328 1.4741 -0.5074
H 2.3203 -4.4984 0.0156
N -3.4429 0.5862 -0.9331
H 2.0795 0.2304 2.9540
C -2.7205 1.3124 -1.7429
C 1.2449 -1.6199 2.0850

Structure: C#C[C@@H]1[C@H](/N=N/C(F)=C(/Cl)c2ncon2)[C@@H]1NO

33
C12H17NO3
H 0.5418 1.6642 1.2244
C 1.7249 -0.0111 -0.6703
C 0.1944 1.9310 -1.1810
C 1.0954 -2.2875 -1.1217
C 0.5194 0.4570 -1.1718
H 3.3448 -3.7466 -1.1712
C 2.0258 -1.3746 -0.6383
H 2.4437 -5.2040 -0.7014
N -1.3485 2.3516 0.7232
H -3.1441 3.3811 0.5299
H -1.3441 -0.1287 -2.0642
H -1.4076 -1.0260 2.5702
O 1.2728 -3.6347 -1.1353
C -0.1194 -1.8296 -1.6404
H 0.9644 2.4856 -0.6467
C -1.1928 2.2218 -0.6276
C -0.3849 1.9510 1.7194
C -2.6714 2.6909 1.2202
O -2.1380 2.3590 -1.3898
H -0.8254 -2.5550 -2.0184
H -1.7713 -0.2080 1.0361
H 0.1654 2.3022 -2.2042
O -0.8586 0.9126 2.5353
H -3.3039 1.8083 1.3172
H -0.1999 2.7784 2.4040
H 2.6007 -3.8541 0.4438
H -2.5626 3.1486 2.2012
C -1.0402 -0.3103 1.8412
C -0.3991 -0.4761 -1.6663
C 2.4900 -4.1243 -0.6078
H -0.0996 -0.6672 1.4151
H 2.9738 -1.6981 -0.2376
H 2.4538 0.6925 -0.2870

Structure: COCN(C)C(=O)Cc1ccc(OC)cc1